Electron affinities of radicals, computed (isolated molecules, 298.15 K, ±2 kJ/mol)

radical: anion; electron affinity (kJ/mol)
C#CC1CCCC(O)[N]1: C#CC1CCCC(O)[N-]1; 145.5
CS[CH]C#N: CS[CH-]C#N; 167.7
[O]C1CC1OC(F)(F)F: [O-]C1CC1OC(F)(F)F; 207.0
C#CC1CCCC([O])N1: C#CC1CCCC([O-])N1; 229.4
[NH]C(=O)C1CCC1Br: [NH-]C(=O)C1CCC1Br; 305.9
[C]#CC1CCCC(O)N1: [C-]#CC1CCCC(O)N1; 307.4